Bond dissociation enthalpies, calculated (gas phase, 298.15 K, ±1.8 kJ/mol)

**FCC1C=C1C1CC1**

bond: radicals formed, bond dissociation enthalpy (kJ/mol)
C-C: FCC1[C]=C1 + [CH]1CC1, 475.7
C-H: FCC1C=C1C1[CH]C1 + [H], 460.8
C-F: [F] + [CH2]C1C=C1C1CC1, 458.8
C-H: FCC1[C]=C1C1CC1 + [H], 457.9
C-H: FCC1C=C1[C]1CC1 + [H], 415.1
C-H: FC[C]1C=C1C1CC1 + [H], 414.3
C-H: F[CH]C1C=C1C1CC1 + [H], 409.4
C-C: [CH2]F + [CH]1C=C1C1CC1, 387.7

**N#CC1=CC1C1CC1**

C-C: [C]#N + [C]1=CC1C1CC1, 533.4
C-H: N#CC1=CC1C1[CH]C1 + [H], 456.9
C-H: N#CC1=[C]C1C1CC1 + [H], 450.6
C-H: N#CC1=CC1[C]1CC1 + [H], 436.3
C-C: N#CC1=C[CH]1 + [CH]1CC1, 397.6
C-H: N#CC1=C[C]1C1CC1 + [H], 369.9

**N#CC1=CC1[SiH3]**

C-C: [C]#N + [SiH3]C1[C]=C1, 537.4
C-H: N#CC1=[C]C1[SiH3] + [H], 459.5
Si-H: N#CC1=CC1[SiH2] + [H], 382.8
C-H: N#CC1=C[C]1[SiH3] + [H], 363.2
C-Si: N#CC1=C[CH]1 + [SiH3], 329.6

**N#CC1C=C1**

C-C: [C]#N + [CH]1C=C1, 510.4
C-H: N#CC1[C]=C1 + [H], 464.8
C-H: N#C[C]1C=C1 + [H], 405.2